# Geometry and vibrations (calculated, gas phase, Å, at the energy minimum)

## CNc1ccc(CO)cc1OC, C9H13NO2

25
CNc1ccc(CO)cc1OC C9H13NO2
C 0.81 -3.19 1.54
N 0.96 -2.27 0.44
C 0.26 -1.08 0.43
C -0.84 -0.83 1.23
C -1.55 0.37 1.13
C -1.15 1.35 0.23
C -1.91 2.64 0.09
O -2.42 2.83 -1.23
C -0.02 1.11 -0.58
C 0.67 -0.08 -0.48
O 1.78 -0.40 -1.21
C 2.25 0.58 -2.11
H 0.98 -2.71 2.51
H 1.52 -4.00 1.42
H -0.19 -3.62 1.55
H 1.87 -2.21 0.03
H -1.17 -1.58 1.94
H -2.41 0.54 1.76
H -2.71 2.67 0.83
H -1.25 3.49 0.26
H -2.89 2.03 -1.47
H 0.28 1.88 -1.28
H 3.13 0.16 -2.58
H 2.51 1.50 -1.59
H 1.50 0.80 -2.87

Harmonic vibrations (cm^-1): 39, 80, 94, 131, 170, 195, 208, 222, 258, 296, 306, 368, 374, 404, 464, 488, 509, 559, 616, 651, 727, 753, 798, 822, 873, 930, 947, 1001, 1049, 1075, 1094, 1142, 1157, 1184, 1189, 1194, 1205, 1228, 1269, 1299, 1318, 1358, 1400, 1424, 1454, 1470, 1490, 1494, 1501, 1505, 1517, 1520, 1533, 1577, 1641, 1666, 2997, 3023, 3025, 3074, 3089, 3095, 3138, 3156, 3175, 3206, 3207, 3634, 3830
Zero-point energy: 556 kJ/mol
Entropy at 298.15 K (vibrations below 60 cm^-1 counted as 60): 456.1 J/(mol K)
Rotational constants (GHz): 1.346, 0.646, 0.452

## CNc1ccc(CSc2c[nH]cn2)nc1, C10H12N4S

27
CNc1ccc(CSc2c[nH]cn2)nc1 C10H12N4S
C 0.75 -4.02 0.68
N 0.01 -3.11 1.52
C 0.21 -1.74 1.37
C 0.77 -1.17 0.23
C 0.87 0.21 0.16
C 0.44 1.00 1.22
C 0.50 2.49 1.16
S -1.03 3.24 0.52
C -0.95 2.64 -1.12
C -1.90 1.89 -1.76
N -1.42 1.70 -3.03
C -0.21 2.31 -3.10
N 0.11 2.89 -1.97
N -0.09 0.45 2.33
C -0.19 -0.87 2.39
H 0.39 -3.96 -0.35
H 0.58 -5.04 1.03
H 1.83 -3.83 0.68
H -0.04 -3.39 2.49
H 1.11 -1.79 -0.59
H 1.30 0.69 -0.72
H 1.32 2.83 0.54
H 0.61 2.89 2.17
H -2.84 1.49 -1.42
H -1.88 1.20 -3.77
H 0.39 2.30 -3.99
H -0.62 -1.27 3.30

Harmonic vibrations (cm^-1): 21, 33, 53, 67, 100, 119, 166, 222, 236, 297, 319, 348, 382, 413, 425, 486, 498, 522, 540, 608, 648, 651, 693, 702, 765, 776, 791, 838, 848, 864, 898, 920, 943, 953, 966, 1035, 1085, 1087, 1128, 1136, 1154, 1167, 1184, 1208, 1233, 1242, 1263, 1303, 1333, 1337, 1345, 1409, 1455, 1461, 1467, 1496, 1508, 1521, 1526, 1544, 1553, 1625, 1648, 2998, 3078, 3082, 3136, 3140, 3144, 3187, 3205, 3260, 3289, 3612, 3675
Zero-point energy: 564 kJ/mol
Entropy at 298.15 K (vibrations below 60 cm^-1 counted as 60): 497.3 J/(mol K)
Rotational constants (GHz): 0.922, 0.332, 0.272

## CNc1ccc(C[Si](C)(C)C)cc1N(C)c1nnno1, C13H21N5OSi

41
CNc1ccc(C[Si](C)(C)C)cc1N(C)c1nnno1 C13H21N5OSi
C 0.76 0.37 4.59
N -0.21 0.34 3.52
C 0.24 0.40 2.20
C 1.56 0.13 1.83
C 1.94 0.16 0.50
C 1.05 0.48 -0.52
C 1.46 0.48 -1.96
Si 1.18 -1.19 -2.80
C 2.23 -2.48 -1.95
C -0.62 -1.66 -2.67
C 1.68 -1.05 -4.60
C -0.27 0.74 -0.15
C -0.67 0.70 1.18
N -2.04 0.94 1.54
C -2.88 -0.23 1.78
C -2.65 2.08 1.16
N -3.95 2.28 1.14
N -4.05 3.59 0.77
N -2.96 4.15 0.57
O -1.94 3.14 0.82
H 1.47 1.20 4.51
H 0.23 0.45 5.53
H 1.33 -0.56 4.61
H -1.01 0.93 3.67
H 2.29 -0.11 2.59
H 2.98 -0.04 0.25
H 2.52 0.74 -2.05
H 0.90 1.24 -2.52
H 1.98 -2.56 -0.89
H 2.08 -3.47 -2.40
H 3.30 -2.24 -2.02
H -1.26 -0.91 -3.12
H -0.81 -2.61 -3.18
H -0.92 -1.78 -1.63
H 1.07 -0.30 -5.11
H 2.72 -0.77 -4.70
H 1.53 -2.00 -5.12
H -1.01 0.98 -0.91
H -2.31 -0.93 2.39
H -3.78 0.08 2.30
H -3.16 -0.71 0.84

Harmonic vibrations (cm^-1): 18, 26, 38, 45, 60, 75, 103, 128, 146, 149, 154, 160, 166, 171, 175, 190, 213, 217, 220, 239, 254, 266, 301, 331, 335, 372, 391, 466, 502, 525, 537, 591, 620, 641, 652, 665, 667, 677, 683, 693, 706, 712, 752, 770, 774, 796, 814, 820, 833, 863, 873, 879, 906, 954, 960, 1007, 1027, 1076, 1092, 1110, 1126, 1149, 1157, 1161, 1183, 1190, 1200, 1232, 1275, 1286, 1288, 1294, 1317, 1334, 1349, 1416, 1447, 1450, 1452, 1458, 1460, 1461, 1464, 1470, 1471, 1471, 1478, 1485, 1500, 1501, 1512, 1531, 1562, 1631, 1642, 1668, 3005, 3024, 3024, 3025, 3026, 3041, 3076, 3087, 3106, 3106, 3110, 3110, 3110, 3111, 3128, 3140, 3167, 3168, 3171, 3208, 3587
Zero-point energy: 874 kJ/mol
Entropy at 298.15 K (vibrations below 60 cm^-1 counted as 60): 658.0 J/(mol K)
Rotational constants (GHz): 0.422, 0.192, 0.153